## Heats of reaction, computed (gas phase, 298.15 K, ±0.6 kcal/mol)

| reaction | type | heat of reaction (kcal/mol) |
| --- | --- | --- |
| CC(=O)c1ccc[nH]1 + hydroxylamine, NO -> CC(=NO)c1ccc[nH]1 + water, O | oxime formation | -9.3 |
| CC(=O)c1ccc[nH]1 + nitric acid, O[N+](=O)[O-] -> CC(=O)c1ccc([N+](=O)[O-])[nH]1 + water, O | nitration of the aromatic ring with nitric acid | -28.3 |
| CC(=O)c1ccc[nH]1 + nitric acid, O[N+](=O)[O-] -> CC(=O)c1[nH]ccc1[N+](=O)[O-] + water, O | nitration of the aromatic ring with nitric acid | -25.5 |
| CC(=O)c1ccc[nH]1 + hydrogen, [H][H] -> CC(O)c1ccc[nH]1 | hydrogenation of the C=O bond | -7.6 |
| CC(C)c1ccc[nH]1 + chlorine, ClCl -> CC(CCl)c1ccc[nH]1 + hydrogen chloride, Cl | chlorination of a saturated carbon | -29.6 |
| CC(C)c1ccc[nH]1 + methane, C -> ethane, CC + CCc1ccc[nH]1 | exchange of groups with methane | 4.0 |
| CC(C)c1ccc[nH]1 + chlorine, ClCl -> CC(C)(Cl)c1ccc[nH]1 + hydrogen chloride, Cl | chlorination of a saturated carbon | -32.5 |
| CC(C)c1ccc[nH]1 + chlorine, ClCl -> CC(C)c1[nH]ccc1Cl + hydrogen chloride, Cl | chlorination of the aromatic ring | -28.3 |
| CCc1ccc(F)[nH]1 + methane, C -> ethane, CC + Cc1ccc(F)[nH]1 | exchange of groups with methane | 2.4 |
| CCc1ccc(F)[nH]1 + chlorine, ClCl -> CCc1[nH]c(F)cc1Cl + hydrogen chloride, Cl | chlorination of the aromatic ring | -27.8 |
| CCc1ccc(F)[nH]1 + nitric acid, O[N+](=O)[O-] -> CCc1[nH]c(F)cc1[N+](=O)[O-] + water, O | nitration of the aromatic ring with nitric acid | -31.5 |
| CCc1ccc(F)[nH]1 + chlorine, ClCl -> CC(Cl)c1ccc(F)[nH]1 + hydrogen chloride, Cl | chlorination of a saturated carbon | -31.2 |
| CCc1ccc(O)[nH]1 + nitric acid, O[N+](=O)[O-] -> CCc1[nH]c(O)cc1[N+](=O)[O-] + water, O | nitration of the aromatic ring with nitric acid | -33.0 |
| CCc1ccc(O)[nH]1 + chlorine, ClCl -> Oc1ccc(CCCl)[nH]1 + hydrogen chloride, Cl | chlorination of a saturated carbon | -29.8 |
| CCc1ccc(O)[nH]1 + chlorine, ClCl -> CCc1cc(Cl)c(O)[nH]1 + hydrogen chloride, Cl | chlorination of the aromatic ring | -28.4 |
| CCc1ccc(O)[nH]1 + nitric acid, O[N+](=O)[O-] -> CCc1cc([N+](=O)[O-])c(O)[nH]1 + water, O | nitration of the aromatic ring with nitric acid | -39.4 |
| CCc1ccc[nH]1 + nitric acid, O[N+](=O)[O-] -> CCc1[nH]ccc1[N+](=O)[O-] + water, O | nitration of the aromatic ring with nitric acid | -32.8 |
| CCc1ccc[nH]1 + chlorine, ClCl -> CCc1ccc(Cl)[nH]1 + hydrogen chloride, Cl | chlorination of the aromatic ring | -27.4 |
| CCc1ccc[nH]1 + methane, C -> ethane, CC + Cc1ccc[nH]1 | exchange of groups with methane | 2.3 |
| CCc1ccc[nH]1 + chlorine, ClCl -> CCc1cc(Cl)c[nH]1 + hydrogen chloride, Cl | chlorination of the aromatic ring | -27.6 |
| CN(C)c1ccc[nH]1 + chlorine, ClCl -> CN(C)c1ccc(Cl)[nH]1 + hydrogen chloride, Cl | chlorination of the aromatic ring | -27.3 |
| CN(C)c1ccc[nH]1 + nitric acid, O[N+](=O)[O-] -> CN(C)c1ccc([N+](=O)[O-])[nH]1 + water, O | nitration of the aromatic ring with nitric acid | -33.6 |
| CN(C)c1ccc[nH]1 + chlorine, ClCl -> CN(CCl)c1ccc[nH]1 + hydrogen chloride, Cl | chlorination of a saturated carbon | -34.3 |
| CN(C)c1ccc[nH]1 + nitric acid, O[N+](=O)[O-] -> CN(C)c1[nH]ccc1[N+](=O)[O-] + water, O | nitration of the aromatic ring with nitric acid | -31.1 |
| COc1ccc(C)[nH]1 + nitric acid, O[N+](=O)[O-] -> COc1cc([N+](=O)[O-])c(C)[nH]1 + water, O | nitration of the aromatic ring with nitric acid | -33.0 |
| COc1ccc(C)[nH]1 + chlorine, ClCl -> Cc1ccc(OCCl)[nH]1 + hydrogen chloride, Cl | chlorination of a saturated carbon | -29.7 |
| COc1ccc(C)[nH]1 + chlorine, ClCl -> COc1[nH]c(C)cc1Cl + hydrogen chloride, Cl | chlorination of the aromatic ring | -24.6 |
| COc1ccc(C)[nH]1 + chlorine, ClCl -> COc1cc(Cl)c(C)[nH]1 + hydrogen chloride, Cl | chlorination of the aromatic ring | -28.5 |
| CSc1ccc(C)[nH]1 + hydrogen peroxide, OO -> Cc1ccc(S(C)=O)[nH]1 + water, O | oxidation of the sulfur atom with hydrogen peroxide | -52.9 |
| CSc1ccc(C)[nH]1 + nitric acid, O[N+](=O)[O-] -> CSc1[nH]c(C)cc1[N+](=O)[O-] + water, O | nitration of the aromatic ring with nitric acid | -32.5 |
| CSc1ccc(C)[nH]1 + nitric acid, O[N+](=O)[O-] -> CSc1cc([N+](=O)[O-])c(C)[nH]1 + water, O | nitration of the aromatic ring with nitric acid | -34.0 |
| CSc1ccc(C)[nH]1 + chlorine, ClCl -> CSc1ccc(CCl)[nH]1 + hydrogen chloride, Cl | chlorination of a saturated carbon | -29.6 |